Computed reaction enthalpies from bond strengths (gas phase, 298.15 K, bond dissociation enthalpies in kJ/mol, machine-learned potential, ±2 kJ/mol):

CC(Cl)c1ccc(C(F)(F)F)cc1 + Br -> CC(Cl)(Br)c1ccc(C(F)(F)F)cc1 + [H][H]
Broken: C-H in CC(Cl)c1ccc(C(F)(F)F)cc1 359.4, Br-H in Br 364.7
Formed: C-Br in CC(Cl)(Br)c1ccc(C(F)(F)F)cc1 218.8, H-H in [H][H] 435.4
ΔH = 724.1 - 654.2 = 69.9 kJ/mol

O=C=NCB(O)O + C -> CC(N=C=O)B(O)O + [H][H]
Broken: C-H in O=C=NCB(O)O 367.6, C-H in C 438.0
Formed: C-C in CC(N=C=O)B(O)O 323.6, H-H in [H][H] 435.4
ΔH = 805.6 - 759.0 = 46.6 kJ/mol

CC(C)c1cccc(OCBr)c1 + F -> FCBr + CC(C)c1cccc(O)c1
Broken: C-O in CC(C)c1cccc(OCBr)c1 277.3, F-H in F 570.3
Formed: C-F in FCBr 458.1, O-H in CC(C)c1cccc(O)c1 364.7
ΔH = 847.6 - 822.8 = 24.8 kJ/mol